Tautomers, computed (gas phase, 298.15 K, ±0.4 kcal/mol):

tautomer A: tautomer B; ΔH (A to B) (kcal/mol); ΔG (A to B) (kcal/mol)
- CCCC=COC(C)=O: C=C(O)OC=CCCC; 25.5; 26.1
- CC#CC(O)C(=O)CO: CC#CC(O)C(O)=CO; 8.5; 8.8
- CC#CC(O)C(=O)CO: CC#CC(=O)C(O)CO; -3.0; -2.4
- CC#CC(O)C(=O)CO: CC#CC(O)C(O)C=O; 1.2; 1.9
- CC#CC(O)C(=O)CO: CC#CC(O)=C(O)CO; 4.0; 4.4
- CS(=O)NC(N)=O: CS(=O)NC(=N)O; 17.1; 17.9
- CS(=O)NC(N)=O: CS(=O)N=C(N)O; 3.2; 4.1